**Heats of reaction (calculated, gas phase, 298.15 K, ±0.4 to 0.8 kcal/mol)**

reaction: type | ΔH (kcal/mol)
C=C=CS + Br → C=C(Br)CS: addition of hydrogen bromide to the C=C bond | -27.3
C=C=CS + Br → SC=CCBr: addition of hydrogen bromide to the C=C bond | -28.6
C=C=CS + [H][H] → C=CCS: hydrogenation of the C=C bond | -40.2
C=C=CS + C=CC=C → SC=C1CC=CCC1: Diels-Alder reaction with 1,3-butadiene | -53.3
C=CCCC(CN)CC(=O)OC + O → C=CCCC(CN)CC(=O)O + CO: hydrolysis of the C(=O)-O bond | 4.8
C=CCCC(CN)CC(=O)OC + Br → COC(=O)CC(CN)CCC(C)Br: addition of hydrogen bromide to the C=C bond | -20.4
C=CCCC(CN)CC(=O)OC + C → C=CCC + COC(=O)CC(C)CN: exchange of groups with methane | 1.6
C=CCCC(CN)CC(=O)OC + C=CC=C → COC(=O)CC(CN)CCC1CC=CCC1: Diels-Alder reaction with 1,3-butadiene | -40.1
OCCO[SiH3] → O=CCO[SiH3] + [H][H]: loss of hydrogen from the alcohol | 19.9
OCCO[SiH3] + C → CCO[SiH3] + CO: exchange of groups with methane | 6.5
OCCO[SiH3] + C → CCO + CO[SiH3]: exchange of groups with methane | 6.8
OCCO[SiH3] + ClCl → OCC(Cl)O[SiH3] + Cl: chlorination of a saturated carbon | -33.1
C=CCC=CN(C)CC(=C)C + [H][H] → C=CCC=CN(C)CC(C)C: hydrogenation of the C=C bond | -28.2
C=CCC=CN(C)CC(=C)C + ClCl → C=CCC=CN(C)CC(=C)CCl + Cl: chlorination of a saturated carbon | -28.0
C=CCC=CN(C)CC(=C)C + Br → C=C(C)CN(C)C=CCCCBr: addition of hydrogen bromide to the C=C bond | -17.6
C=CCC=CN(C)CC(=C)C + C=CC=C → C=CCC1CC=CCC1N(C)CC(=C)C: Diels-Alder reaction with 1,3-butadiene | -34.5
CSCC(=O)CC(C)=O + ClCl → CSCC(=O)CC(=O)CCl + Cl: chlorination of a saturated carbon | -25.7
CSCC(=O)CC(C)=O + OO → CC(=O)CC(=O)CS(C)=O + O: oxidation of the sulfur atom with hydrogen peroxide | -52.5
CSCC(=O)CC(C)=O + O → CSCC(O)(O)CC(C)=O: hydration of the carbonyl group | -9.7
CSCC(=O)CC(C)=O + NO → CSCC(=O)CC(C)=NO + O: oxime formation | -11.5
C#Cc1cccnc1NC(C)=O + O → C#Cc1cccnc1N + CC(=O)O: hydrolysis of the C(=O)-N bond | -2.6
C#Cc1cccnc1NC(C)=O + ClCl → C#Cc1cccnc1NC(=O)CCl + Cl: chlorination of a saturated carbon | -24.0
C#Cc1cccnc1NC(C)=O + ClCl → C#Cc1cc(Cl)cnc1NC(C)=O + Cl: chlorination of the aromatic ring | -27.4
C#Cc1cccnc1NC(C)=O + [H][H] → C=Cc1cccnc1NC(C)=O: hydrogenation of the C#C bond to C=C | -38.9
CC(C)CCC(C)S(C)(=O)=O + ClCl → CC(CCC(C)(C)Cl)S(C)(=O)=O + Cl: chlorination of a saturated carbon | -33.8
CC(C)CCC(C)S(C)(=O)=O + ClCl → CC(C)CCC(CCl)S(C)(=O)=O + Cl: chlorination of a saturated carbon | -27.4
CC(C)CCC(C)S(C)(=O)=O + C → CC(C)C + CCC(C)S(C)(=O)=O: exchange of groups with methane | 2.5
CC(C)CCC(C)S(C)(=O)=O + C → CCCC(C)C + CCS(C)(=O)=O: exchange of groups with methane | 4.5
C#Cc1ccc2cc(O)oc2c1 + O[N+](=O)[O-] → C#Cc1ccc2c([N+](=O)[O-])c(O)oc2c1 + O: nitration of the aromatic ring with nitric acid | -34.4
C#Cc1ccc2cc(O)oc2c1 + C → C#C + Cc1ccc2cc(O)oc2c1: exchange of groups with methane | 8.6
C#Cc1ccc2cc(O)oc2c1 + ClCl → C#Cc1ccc2c(Cl)c(O)oc2c1 + Cl: chlorination of the aromatic ring | -26.0
C#Cc1ccc2cc(O)oc2c1 + ClCl → C#Cc1cc2oc(O)cc2cc1Cl + Cl: chlorination of the aromatic ring | -27.7